Computed bond dissociation enthalpies (isolated molecules, 298.15 K, from a machine-learned potential, ±0.5 kcal/mol):

O=C(O)Cc1cccc(P(=O)(O)O)c1:

bond	radicals formed	bond dissociation enthalpy (kcal/mol)
C-O	O=[C]Cc1cccc(P(=O)(O)O)c1 + [OH] (hydroxyl radical)	108.9
C-C	O=[C]O + [CH2]c1cccc(P(=O)(O)O)c1	79.9
C-C	[CH2]C(=O)O + O=P(O)(O)c1c[c]ccc1	98.4
C-P	O=C(O)Cc1c[c]ccc1 + O=[P](O)O	103.0
O-P	O=C(O)Cc1cccc([P](=O)O)c1 + [OH] (hydroxyl radical)	120.0
O-H	[O]C(=O)Cc1cccc(P(=O)(O)O)c1 + [H] (hydrogen atom)	109.4
C-H	O=C(O)[CH]c1cccc(P(=O)(O)O)c1 + [H] (hydrogen atom)	86.3
C-H	O=C(O)Cc1[c]ccc(P(=O)(O)O)c1 + [H] (hydrogen atom)	113.0
C-H	O=C(O)Cc1c[c]cc(P(=O)(O)O)c1 + [H] (hydrogen atom)	113.0
C-H	O=C(O)Cc1cc[c]c(P(=O)(O)O)c1 + [H] (hydrogen atom)	113.5
O-H	[O]P(=O)(O)c1cccc(CC(=O)O)c1 + [H] (hydrogen atom)	114.6
C-H	O=C(O)Cc1[c]c(P(=O)(O)O)ccc1 + [H] (hydrogen atom)	113.9

COC(=O)C1CCN(C2CC2)C(=O)C1:

bond	radicals formed	bond dissociation enthalpy (kcal/mol)
C-O	[CH3] (methyl radical) + [O]C(=O)C1CCN(C2CC2)C(=O)C1	88.2
C-O	C[O] (methoxy radical) + O=[C]C1CCN(C2CC2)C(=O)C1	100.8
C-C	CO[C]=O + O=C1C[CH]CCN1C1CC1	92.1
C-N	COC(=O)C1CC[N]C(=O)C1 + [CH]1CC1	101.3
C-H	[CH2]OC(=O)C1CCN(C2CC2)C(=O)C1 + [H] (hydrogen atom)	99.6
C-H	COC(=O)[C]1CCN(C2CC2)C(=O)C1 + [H] (hydrogen atom)	90.8
C-H	COC(=O)C1[CH]CN(C2CC2)C(=O)C1 + [H] (hydrogen atom)	100.6
C-H	COC(=O)C1C[CH]N(C2CC2)C(=O)C1 + [H] (hydrogen atom)	91.4
C-H	COC(=O)C1CCN([C]2CC2)C(=O)C1 + [H] (hydrogen atom)	102.0
C-H	COC(=O)C1CCN(C2[CH]C2)C(=O)C1 + [H] (hydrogen atom)	109.2
C-H	COC(=O)C1[CH]C(=O)N(C2CC2)CC1 + [H] (hydrogen atom)	94.4

N#CC1CC(Br)CCC1=O:

bond	radicals formed	bond dissociation enthalpy (kcal/mol)
C-C	[C]#N + O=C1[CH]CC(Br)CC1	109.0
C-Br	N#CC1C[CH]CCC1=O + [Br] (bromine atom)	70.6
C-H	N#C[C]1CC(Br)CCC1=O + [H] (hydrogen atom)	87.2
C-H	N#CC1[CH]C(Br)CCC1=O + [H] (hydrogen atom)	97.7
C-H	N#CC1C[C](Br)CCC1=O + [H] (hydrogen atom)	98.4
C-H	N#CC1CC(Br)[CH]CC1=O + [H] (hydrogen atom)	96.4
C-H	N#CC1CC(Br)C[CH]C1=O + [H] (hydrogen atom)	92.7

NC(=O)C1CCC(=O)C(S)C1:

bond	radicals formed	bond dissociation enthalpy (kcal/mol)
C-N	[NH2] (amino radical) + O=[C]C1CCC(=O)C(S)C1	98.9
C-C	N[C]=O + O=C1CC[CH]CC1S	86.1
C-S	NC(=O)C1C[CH]C(=O)CC1 + [SH] (sulfanyl radical)	68.0
N-H	[NH]C(=O)C1CCC(=O)C(S)C1 + [H] (hydrogen atom)	112.3
C-H	NC(=O)[C]1CCC(=O)C(S)C1 + [H] (hydrogen atom)	93.2
C-H	NC(=O)C1[CH]CC(=O)C(S)C1 + [H] (hydrogen atom)	98.8
C-H	NC(=O)C1C[CH]C(=O)C(S)C1 + [H] (hydrogen atom)	90.7
C-H	NC(=O)C1CCC(=O)[C](S)C1 + [H] (hydrogen atom)	79.5
S-H	NC(=O)C1CCC(=O)C([S])C1 + [H] (hydrogen atom)	87.7
C-H	NC(=O)C1[CH]C(S)C(=O)CC1 + [H] (hydrogen atom)	97.7

O=Cc1ncccc1CO:

bond	radicals formed	bond dissociation enthalpy (kcal/mol)
C-C	[CH]=O (formyl radical) + OCc1[c]nccc1	94.9
C-C	O=Cc1[c]cccn1 + [CH2]O	102.8
C-O	[CH2]c1cccnc1C=O + [OH] (hydroxyl radical)	83.3
C-H	O=[C]c1ncccc1CO + [H] (hydrogen atom)	94.2
C-H	O=Cc1n[c]ccc1CO + [H] (hydrogen atom)	108.3
C-H	O=Cc1nc[c]cc1CO + [H] (hydrogen atom)	113.4
C-H	O=Cc1ncc[c]c1CO + [H] (hydrogen atom)	112.7
C-H	O=Cc1ncccc1[CH]O + [H] (hydrogen atom)	76.8
O-H	[O]Cc1cccnc1C=O + [H] (hydrogen atom)	106.1

CN(C)CC=NCCO:

bond	radicals formed	bond dissociation enthalpy (kcal/mol)
C-N	[CH3] (methyl radical) + C[N]CC=NCCO	79.0
C-N	C[N]C + [CH2]C=NCCO	68.1
C-C	[CH2]N(C)C + [CH]=NCCO	82.3
C-N	CN(C)CC=[N] + [CH2]CO	76.9
C-C	[CH2]N=CCN(C)C + [CH2]O	77.0
C-O	[CH2]CN=CCN(C)C + [OH] (hydroxyl radical)	96.3
C-H	[CH2]N(C)CC=NCCO + [H] (hydrogen atom)	93.1
C-H	CN(C)[CH]C=NCCO + [H] (hydrogen atom)	79.3
C-H	CN(C)C[C]=NCCO + [H] (hydrogen atom)	97.9
C-H	CN(C)CC=N[CH]CO + [H] (hydrogen atom)	86.6
C-H	CN(C)CC=NC[CH]O + [H] (hydrogen atom)	95.0
O-H	CN(C)CC=NCC[O] + [H] (hydrogen atom)	106.1